## Computed bond dissociation enthalpy by substituent (gas phase, 298.15 K, ±0.019 eV)

substituent: molecule, product, bond dissociation enthalpy (eV)
dimethylamino: C=CCC[SiH2]N(C)C, C=CCC[SiH]N(C)C + [H], 3.923
carbamoyl: C=CCC[SiH2]C(N)=O, C=CCC[SiH]C(N)=O + [H], 3.963
4-(trifluoromethyl)phenyl: C=CCC[SiH2]c1ccc(C(F)(F)F)cc1, C=CCC[SiH]c1ccc(C(F)(F)F)cc1 + [H], 3.969
cyclobutyl: C=CCC[SiH2]C1CCC1, C=CCC[SiH]C1CCC1 + [H], 4.025
fluoromethyl: C=CCC[SiH2]CF, C=CCC[SiH]CF + [H], 4.027
hydroxymethyl: C=CCC[SiH2]CO, C=CCC[SiH]CO + [H], 4.034
tert-butyl: C=CCC[SiH2]C(C)(C)C, C=CCC[SiH]C(C)(C)C + [H], 4.052
methoxy: C=CCC[SiH2]OC, C=CCC[SiH]OC + [H], 4.057

H: CCCS(C)(=O)=O, [CH2]CCS(C)(=O)=O + [H], 4.416
phenyl: CC(CS(C)(=O)=O)c1ccccc1, [CH2]C(CS(C)(=O)=O)c1ccccc1 + [H], 4.419
chloro: CC(Cl)CS(C)(=O)=O, [CH2]C(Cl)CS(C)(=O)=O + [H], 4.430
hydroxymethyl: CC(CO)CS(C)(=O)=O, [CH2]C(CO)CS(C)(=O)=O + [H], 4.439
carboxy: CC(CS(C)(=O)=O)C(=O)O, [CH2]C(CS(C)(=O)=O)C(=O)O + [H], 4.447
hydroxy: CC(O)CS(C)(=O)=O, [CH2]C(O)CS(C)(=O)=O + [H], 4.472
cyano: CC(C#N)CS(C)(=O)=O, [CH2]C(C#N)CS(C)(=O)=O + [H], 4.484
nitro: CC(CS(C)(=O)=O)[N+](=O)[O-], [CH2]C(CS(C)(=O)=O)[N+](=O)[O-] + [H], 4.489

methylsulfonyl: CCCC(C)S(C)(=O)=O, [CH2]C + [CH2]C(C)S(C)(=O)=O, 3.797
aminomethyl: CCCC(C)CN, [CH2]C + [CH2]C(C)CN, 3.810
cyclopropyl: CCCC(C)C1CC1, [CH2]C + [CH2]C(C)C1CC1, 3.828
amino: CCCC(C)N, [CH2]C + [CH2]C(C)N, 3.857
acetoxy: CCCC(C)OC(C)=O, [CH2]C + [CH2]C(C)OC(C)=O, 3.900
fluoro: CCCC(C)F, [CH2]C + [CH2]C(C)F, 3.906
ethynyl: C#CC(C)CCC, C#CC([CH2])C + [CH2]C, 3.906
peroxycarboxy: CCCC(C)C(=O)OO, [CH2]C + [CH2]C(C)C(=O)OO, 3.914